Enthalpies of isomers, calculated (gas phase, 298.15 K, machine-learned potential, ±0.2 kcal/mol)

**C12H15NO**

{"isomer": "C=CC/C(Cc1ccc(C)cc1)=N/O", "enthalpy_above_the_lowest_of_these_kcal_per_mol": 0.1}
{"isomer": "C=CC/C(Cc1ccc(C)cc1)=N\\O", "enthalpy_above_the_lowest_of_these_kcal_per_mol": 0.0}

**C13H15NO2**

{"isomer": "O=[N+]([O-])c1ccc([C@@H]2CC[C@@H]2C2CC2)cc1", "enthalpy_above_the_lowest_of_these_kcal_per_mol": 1.5}
{"isomer": "O=[N+]([O-])c1ccc([C@@H]2CC[C@H]2C2CC2)cc1", "enthalpy_above_the_lowest_of_these_kcal_per_mol": 0.0}